**Calculated bond dissociation enthalpy by substituent (isolated molecules, 298.15 K, from a machine-learned potential, ±2 kJ/mol)**

substituent	molecule	product	bond dissociation enthalpy (kJ/mol)
methylthio	CCc1cc(SC)ccn1	CCc1cc(SC)c[c]n1 + [H]	446
methoxy	CCc1cc(OC)ccn1	CCc1cc(OC)c[c]n1 + [H]	446
methyl	CCc1cc(C)ccn1	CCc1cc(C)c[c]n1 + [H]	447
hydroxy	CCc1cc(O)ccn1	CCc1cc(O)c[c]n1 + [H]	447
phenyl	CCc1cc(-c2ccccc2)ccn1	CCc1cc(-c2ccccc2)c[c]n1 + [H]	448
bromo	CCc1cc(Br)ccn1	CCc1cc(Br)c[c]n1 + [H]	448
acetyl	CCc1cc(C(C)=O)ccn1	CCc1cc(C(C)=O)c[c]n1 + [H]	448
methylsulfonyl	CCc1cc(S(C)(=O)=O)ccn1	CCc1cc(S(C)(=O)=O)c[c]n1 + [H]	450